**Calculated tautomers (isolated molecules, 298.15 K, machine-learned potential, ±0.02 eV)**

tautomer A: tautomer B; ΔH (A to B) (eV); ΔG (A to B) (eV)
- NC(=O)C=CC1CC1CC(=O)O: NC(=O)C=CC1CC1C=C(O)O; 0.900; 0.893
- NC(=O)C=CC1CC1CC(=O)O: N=C(O)C=CC1CC1CC(=O)O; 0.535; 0.494
- NC(=O)C=CC1CC1CC(=O)O: N=C(O)C=CC1CC1C=C(O)O; 1.470; 1.433